Tautomers, calculated (isolated molecules, 298.15 K, machine-learned potential, ±0.02 eV)

| tautomer A | tautomer B | ΔH (A to B) (eV) | ΔG (A to B) (eV) |
| --- | --- | --- | --- |
| O=C(CCl)C(O)c1ccc(F)cc1 | OC(CCl)=C(O)c1ccc(F)cc1 | 0.169 | 0.175 |
| O=C(CCl)C(O)c1ccc(F)cc1 | O=C(c1ccc(F)cc1)C(O)CCl | -0.161 | -0.138 |
| O=C(CCl)C(O)c1ccc(F)cc1 | OC(=CCl)C(O)c1ccc(F)cc1 | 0.347 | 0.355 |
| O=C(CF)C(O)Oc1ccccc1 | OC(=CF)C(O)Oc1ccccc1 | 0.405 | 0.412 |
| O=C(CF)C(O)Oc1ccccc1 | OC(CF)=C(O)Oc1ccccc1 | 0.368 | 0.369 |
| O=C(CF)C(O)Oc1ccccc1 | O=C(Oc1ccccc1)C(O)CF | -0.582 | -0.582 |
| O=C(CO)C(O)B(O)O | OC=C(O)C(O)B(O)O | 0.522 | 0.517 |
| O=C(CO)C(O)B(O)O | O=C(B(O)O)C(O)CO | 0.221 | 0.226 |
| O=C(CO)C(O)B(O)O | O=CC(O)C(O)B(O)O | 0.185 | 0.195 |
| O=C(CO)C(O)B(O)O | OCC(O)=C(O)B(O)O | 0.192 | 0.218 |
| O=C(CO)C(O)C(F)(F)F | OC=C(O)C(O)C(F)(F)F | 0.341 | 0.334 |
| O=C(CO)C(O)C(F)(F)F | OCC(O)=C(O)C(F)(F)F | 0.447 | 0.455 |
| O=C(CO)C(O)C(F)(F)F | O=CC(O)C(O)C(F)(F)F | 0.050 | 0.071 |
| O=C(CO)C(O)C(F)(F)F | O=C(C(O)CO)C(F)(F)F | 0.256 | 0.264 |